Geometry, computed (gas phase, Å, at the energy minimum)

40
C13H23N3O
H -3.344 -0.271 3.912
C -0.919 -0.870 1.728
H 0.398 -1.020 -2.974
H 3.125 -0.979 -1.706
H 3.773 0.305 -0.685
H -0.887 0.907 3.950
H 0.120 -2.627 1.244
H -2.229 -1.634 3.984
C -2.781 -0.976 3.301
H 2.437 0.988 -4.080
H -2.374 1.647 3.320
C 1.634 0.711 -3.392
C 2.144 0.950 -1.958
H 0.752 -0.778 -4.684
H 1.703 3.087 -2.036
C 1.168 -0.709 -3.680
H -3.816 -0.316 1.202
C -1.491 1.072 3.049
C 0.992 -0.265 0.081
H -0.465 1.946 -1.633
C -0.573 -2.154 1.922
C -0.305 -0.112 0.622
H 1.768 -0.925 0.425
H -0.993 -2.757 2.711
C 1.059 0.625 -0.969
C -3.772 -1.760 2.455
N -0.997 0.813 -0.040
H 4.142 0.282 -2.412
O -4.482 -0.891 1.596
H 1.989 -1.421 -3.614
H 0.813 1.406 -3.591
C 3.366 0.082 -1.672
H 2.890 2.637 -0.809
N -1.911 -0.186 2.446
C 2.542 2.424 -1.820
H -3.258 -2.534 1.880
H -0.911 1.648 2.336
H -4.502 -2.243 3.103
N -0.150 1.239 -0.994
H 3.344 2.661 -2.520

Structure: C=C(c1cc(C(C)(C)CC)[nH]n1)N(C)CCO

50
C15H26FN3O4S
H 2.376 2.543 -1.031
H -0.714 -1.472 -3.298
C -1.542 0.393 2.002
H 0.117 -1.567 0.714
H -0.457 2.073 1.238
C 2.491 -0.702 4.459
C -1.360 -1.027 -1.550
C 3.313 0.516 0.467
H 0.626 -1.144 2.792
H 2.637 2.177 2.586
C -3.492 -1.427 -2.499
C 2.336 2.495 1.592
F -4.525 -1.438 -1.631
O -2.566 -0.509 -2.136
S -1.690 -1.757 -6.383
N -3.891 -0.830 -5.995
C -0.260 1.210 1.878
N -2.134 -1.746 -4.818
H -3.089 -2.439 -2.572
C 0.898 0.377 1.293
H -1.580 -2.036 -1.175
C -0.959 -0.117 -0.414
C -2.082 -0.016 0.625
H 1.082 -0.813 -0.531
H 1.483 3.167 1.685
H -1.348 -0.496 2.605
H 0.680 2.476 -0.590
H 2.173 -1.242 1.954
C 1.450 -0.540 2.390
H 1.656 -1.278 4.871
H 2.933 -0.098 5.247
H 3.767 0.233 1.417
H -2.825 0.700 0.277
C 0.335 -0.606 0.232
O 2.053 0.172 3.447
H 3.242 -1.403 4.079
H 0.040 1.602 2.850
O -0.354 -1.054 -2.506
H 3.152 3.066 1.146
O -4.085 -1.043 -3.718
H -0.791 0.861 -0.865
H -2.298 0.963 2.542
H 1.432 1.112 -1.428
H -2.598 -0.978 0.701
C 2.016 1.300 0.684
H 4.028 1.140 -0.070
N -3.079 -1.074 -6.966
H 3.155 -0.386 -0.126
C -3.338 -1.217 -4.800
C 1.589 1.880 -0.671

Structure: COC[C@]1(C(C)(C)C)CCC[C@H]([C@H](O)O[C@@H](F)Oc2nnsn2)C1

50
C15H26FN3O4S
H 1.162 -2.922 2.510
H 0.879 -1.862 -1.052
C -3.050 -0.744 3.668
H -1.293 -3.627 -0.155
H -0.567 -2.979 2.867
H 1.868 -0.813 2.036
H 0.676 -0.671 3.310
H 2.007 -0.007 -0.246
H -1.704 -1.972 -0.587
H 2.839 1.775 1.052
H 0.637 2.395 -1.475
H 1.555 2.025 -3.951
C -1.412 -2.618 0.242
H -2.327 -0.430 1.217
C -0.100 -2.169 0.893
H 1.400 2.742 0.852
C 1.312 0.831 -0.145
H 1.064 -3.469 -0.361
O 2.609 2.213 -1.683
C -1.531 -0.318 1.964
H 0.283 1.720 2.614
H -2.225 -2.642 0.968
O -1.817 -1.110 3.094
H -1.524 0.738 2.261
C 1.208 1.199 2.364
C 0.175 -3.098 2.084
F 0.949 0.252 -4.623
C -0.179 -0.660 1.327
C 0.864 1.225 -3.698
O -0.470 1.707 -3.686
H -3.203 -1.369 4.542
H 0.152 -4.132 1.735
C 1.027 -2.406 -0.119
N -0.499 3.741 -6.472
S -2.093 3.893 -6.077
C 1.379 1.594 -1.450
C -0.094 0.287 0.100
H -3.045 0.308 3.973
N -2.069 2.934 -4.778
H -3.874 -0.898 2.964
H 3.299 1.553 -1.564
H 1.910 1.433 3.164
N 0.075 2.953 -5.618
H -0.470 -0.209 -0.792
C 0.945 -0.302 2.321
O 1.095 0.654 -2.487
H -0.749 1.150 0.266
H 2.002 -2.137 0.289
C -0.826 2.519 -4.684
C 1.751 1.721 1.024

Structure: COC[C@]1(C(C)(C)C)CCC[C@H]([C@@H](O)O[C@@H](F)Oc2nnsn2)C1

50
C15H26FN3O4S
C -3.172 2.415 -0.066
O 2.970 -0.199 -2.154
H 3.949 -0.171 -3.883
C -0.676 0.010 1.219
H -2.619 -2.711 2.274
C -0.541 -1.349 3.402
S -0.327 1.135 -5.422
H 0.399 -1.780 3.056
H -2.561 -1.971 0.681
C 1.007 1.921 1.012
H -0.531 1.737 2.515
C 1.256 -0.041 -0.506
C 2.003 1.026 0.286
H 3.541 -2.280 -0.779
H -2.471 -0.026 -0.006
H -2.355 0.771 3.311
H -3.527 3.335 0.391
N 1.109 1.925 -5.216
C -1.444 -0.906 2.245
C -1.972 -2.181 1.573
H 0.804 0.601 2.661
H -4.019 1.737 -0.217
H 2.654 0.539 1.015
H -1.165 -2.859 1.296
H 0.693 0.459 -1.300
C 1.418 -0.135 -4.540
C 0.138 1.092 1.949
N 1.979 1.100 -4.726
H 0.888 -1.471 1.037
H -2.734 2.645 -1.043
H -0.280 -1.521 -0.270
O 2.134 -1.162 -4.075
N 0.156 -0.301 -4.861
H -0.311 -0.524 4.075
F 3.871 -2.021 -3.107
C 3.283 -0.810 -3.314
H -3.417 0.031 2.121
H 2.639 1.605 -0.383
H 0.385 2.459 0.292
H -1.167 0.932 -0.692
C -2.644 -0.176 2.860
O 3.033 -1.612 -0.313
H -1.058 -2.112 3.985
C -1.666 0.675 0.249
H 1.541 2.677 1.590
C 0.291 -0.845 0.372
O -2.218 1.853 0.799
H 1.627 -1.723 -1.806
C 2.192 -0.989 -1.226
H -3.082 -0.805 3.637

Structure: COC[C@]1(C(C)(C)C)CCC[C@@H]([C@H](O)O[C@@H](F)Oc2nnsn2)C1

40
C12H22O5S
O 2.742 -0.664 -1.844
H 0.766 -1.731 2.100
H 4.644 -0.983 -1.255
C 0.895 -0.006 -0.368
H 1.518 0.304 0.471
H -2.887 2.440 0.280
C -1.303 0.424 -1.561
H -2.314 -1.205 -0.542
H 0.154 -2.460 3.625
H -0.922 1.748 1.451
H 0.557 -1.140 -2.966
H -3.408 0.744 0.379
O 0.860 0.922 3.031
C 0.734 -0.064 -2.912
C -0.600 0.694 -2.878
H 0.657 -1.064 -0.244
H -1.021 -1.742 -1.603
H -2.085 -0.983 3.241
H -0.429 1.770 -2.960
H -1.223 0.395 -3.722
C -1.818 -1.011 -1.489
H 1.759 -1.676 3.587
C -0.361 0.834 -0.433
H -2.036 0.797 3.177
C 0.749 -1.665 3.184
O -0.174 -0.091 5.057
H -2.535 -1.157 -2.296
H 4.103 0.701 -1.085
O -2.399 1.321 -1.353
H 3.557 -0.532 0.070
C -1.548 -0.123 2.843
C -2.605 1.412 0.059
H -0.063 1.859 -0.687
H 1.292 0.203 -3.808
C 1.627 0.195 -1.701
C -1.288 0.996 0.755
O -1.443 -0.246 1.463
H 1.977 1.239 -1.734
C 3.808 -0.347 -0.977
S 0.064 -0.105 3.643

Structure: CO[C@H]1CC[C@]2(C)OC[C@@H](OCS(C)(=O)=O)[C@H]2C1

40
C12H22O5S
H 1.273 1.368 2.555
H -2.541 3.948 -2.683
H 3.365 -3.305 -1.234
H -0.107 1.153 3.644
H 0.180 -2.238 2.650
O -0.921 2.247 -4.181
C -2.185 0.115 1.142
C -1.246 0.269 -0.060
C 2.074 -1.498 1.918
H 0.899 0.503 0.172
H -2.492 1.112 1.472
H -0.287 -2.300 0.295
O 2.907 -1.518 -0.294
H 2.587 -0.538 1.826
C -0.073 -0.219 1.991
O -1.455 -0.565 2.146
C 0.116 -0.203 0.460
H -0.251 2.975 -1.600
C -0.597 1.942 -1.618
C 0.206 1.147 2.601
S -1.673 1.789 -3.050
H 0.247 1.281 -1.832
C 0.757 -1.312 2.661
H -0.322 1.935 2.066
H 3.971 -1.811 -1.982
H 1.900 -3.123 0.498
O -1.254 1.661 -0.424
H -3.671 2.848 -3.522
C 1.846 -2.027 0.503
H 0.933 -1.056 3.705
H 2.746 -2.162 2.460
H -3.072 -0.473 0.920
H 0.483 -1.626 -1.127
C 0.479 -1.594 -0.036
C -2.960 2.946 -2.705
H -1.575 -0.315 -0.918
H 2.262 -2.248 -2.139
O -2.250 0.474 -3.050
H -3.422 2.684 -1.758
C 3.126 -2.264 -1.471

Structure: CO[C@H]1CC[C@]2(C)OC[C@@H](OCS(C)(=O)=O)[C@@H]2C1